Calculated positions (Å), relaxed positions (Å), forces (eV/Å, ±0.009) and work on the way back, half of force times distance (eV), distorted molecules. Atoms in the order of the SMILES, hydrogens last

O/C(=C\C1CCC1)Cc1ccc(Cl)cc1:

30
positions, relaxed positions, forces, work
O 2.256 0.663 -1.741 2.300 0.712 -1.744 1.583 0.035 -1.241 0.038
C 1.318 -0.001 -0.996 1.315 0.094 -1.019 0.018 4.521 0.883 0.205
C 0.577 0.779 -0.174 0.492 0.732 -0.182 -3.430 -3.800 1.558 0.229
C 0.492 2.227 0.143 0.518 2.197 0.084 2.362 -0.555 -1.715 0.090
C -0.107 2.741 1.461 -0.087 2.722 1.408 1.313 -0.249 -0.620 0.032
C -0.545 3.954 0.680 -0.604 3.957 0.639 -3.994 -0.050 -1.185 0.142
C -0.478 3.136 -0.698 -0.474 3.136 -0.661 0.724 -0.056 2.942 0.056
C 1.337 -1.431 -1.284 1.318 -1.376 -1.321 -0.474 1.010 -3.714 0.101
C 0.388 -2.206 -0.547 0.339 -2.178 -0.514 -1.169 -0.546 1.950 0.053
C -0.949 -2.177 -0.871 -0.994 -2.286 -0.909 -2.123 -3.183 1.611 0.191
C -1.936 -2.984 -0.156 -1.912 -3.006 -0.154 2.009 0.774 0.977 0.017
C -1.460 -3.591 1.013 -1.485 -3.628 1.012 -1.491 -0.513 -0.413 0.028
Cl -2.696 -4.541 1.959 -2.619 -4.535 1.957 1.295 0.736 -0.614 0.053
C -0.125 -3.530 1.411 -0.165 -3.539 1.429 -1.347 -0.507 0.578 0.034
C 0.775 -2.817 0.661 0.737 -2.812 0.661 -3.003 -0.327 -1.308 0.056
H 2.331 1.637 -1.653 2.260 1.657 -1.577 -0.712 -1.209 0.436 0.030
H -0.287 0.144 0.320 -0.265 0.144 0.319 1.685 1.261 -0.699 0.019
H 1.548 2.572 0.019 1.530 2.604 -0.014 -0.635 0.474 0.269 0.009
H -0.870 2.064 1.770 -0.912 2.082 1.720 -0.906 -0.172 0.204 0.012
H 0.583 2.883 2.284 0.584 2.875 2.251 0.108 0.046 0.093 -0.002
H -1.591 4.351 0.885 -1.585 4.344 0.900 1.317 -0.304 0.020 0.005
H 0.119 4.769 0.660 0.119 4.771 0.668 1.033 0.833 0.146 0.001
H -0.122 3.672 -1.545 -0.120 3.637 -1.560 0.288 0.120 -0.719 0.004
H -1.358 2.543 -0.882 -1.396 2.602 -0.889 -0.504 0.185 -0.186 0.016
H 1.156 -1.495 -2.439 1.119 -1.500 -2.389 0.192 -0.060 1.853 0.043
H 2.318 -1.763 -1.166 2.332 -1.745 -1.156 1.699 -0.649 0.325 0.008
H -1.350 -1.830 -1.757 -1.320 -1.798 -1.817 -0.127 1.312 -1.824 0.074
H -2.999 -3.104 -0.377 -2.943 -3.090 -0.463 0.550 0.373 -0.369 0.034
H 0.120 -4.051 2.326 0.149 -4.034 2.335 0.341 0.161 -0.018 0.006
H 1.700 -2.765 1.045 1.768 -2.737 0.982 3.399 0.338 0.781 0.096

Sum of the work: 1.678 eV. Energy above the relaxed shape: 1.711 eV

O=[N+]([O-])C[C@H](F)Cc1ccccc1:

23
positions, relaxed positions, forces, work
O 2.429 2.253 2.883 2.429 2.253 2.883 -0.005 -0.005 -0.011 0.000
N 2.050 2.044 1.743 2.050 2.044 1.743 0.004 0.000 0.018 0.000
O 2.566 2.487 0.729 2.566 2.487 0.729 0.001 -0.001 -0.002 0.000
C 0.869 1.143 1.567 0.869 1.143 1.567 0.007 0.001 -0.008 0.000
C -0.139 1.762 0.633 -0.139 1.762 0.633 -0.056 0.020 0.011 0.000
F -0.623 2.915 1.239 -0.623 2.915 1.239 0.017 -0.007 -0.002 0.000
C -1.310 0.833 0.355 -1.310 0.833 0.355 0.031 0.071 -0.093 0.000
C -0.883 -0.390 -0.413 -0.883 -0.390 -0.413 -0.279 0.919 0.332 0.000
C -0.532 -0.286 -1.760 -0.532 -0.286 -1.760 -0.004 0.108 -0.028 0.000
C -0.092 -1.397 -2.466 -0.092 -1.397 -2.466 0.198 0.242 -0.940 0.000
C 0.001 -2.634 -1.833 0.001 -2.634 -1.833 0.913 1.794 -4.579 0.000
C -0.364 -2.557 -0.592 -0.351 -2.750 -0.495 0.754 -10.601 5.366 1.288
C -0.789 -1.633 0.210 -0.789 -1.633 0.210 -1.377 4.684 1.342 0.000
H 1.257 0.216 1.150 1.257 0.216 1.150 0.004 0.003 0.000 0.000
H 0.455 0.981 2.557 0.455 0.981 2.557 -0.001 -0.001 0.005 0.000
H 0.352 2.063 -0.291 0.352 2.063 -0.291 0.005 -0.001 -0.005 0.000
H -2.042 1.405 -0.214 -2.042 1.405 -0.214 -0.017 0.028 0.008 0.000
H -1.774 0.552 1.301 -1.774 0.552 1.301 -0.003 -0.012 0.013 0.000
H -0.608 0.672 -2.259 -0.608 0.672 -2.259 0.001 -0.034 0.020 0.000
H 0.175 -1.301 -3.508 0.175 -1.301 -3.508 -0.007 0.123 -0.078 0.000
H 0.342 -3.499 -2.382 0.342 -3.499 -2.382 -0.094 -0.079 0.396 0.000
H -0.285 -3.708 0.003 -0.285 -3.708 0.003 -0.213 3.097 -1.586 0.000
H -1.067 -1.729 1.252 -1.067 -1.729 1.252 0.124 -0.350 -0.180 0.000

Sum of the work: 1.288 eV. Energy above the relaxed shape: 1.414 eV

C=CC(=C)CO/C=C\CC:

24
positions, relaxed positions, forces, work
C 1.615 1.627 -0.626 1.578 1.568 -0.622 -0.561 -2.620 2.081 0.092
C 1.149 1.767 0.644 1.152 1.789 0.627 0.400 2.389 -1.568 0.040
C 1.090 0.804 1.705 1.051 0.777 1.678 1.082 -2.820 -2.783 0.055
C 0.621 1.105 2.863 0.603 1.103 2.900 -0.749 0.442 2.612 0.055
C 1.468 -0.667 1.435 1.476 -0.635 1.384 0.587 2.035 -3.452 0.123
O 0.696 -1.227 0.345 0.751 -1.224 0.310 0.309 0.133 0.054 0.008
C -0.677 -1.378 0.532 -0.587 -1.361 0.556 3.279 0.448 2.920 0.186
C -1.467 -1.448 -0.497 -1.479 -1.438 -0.429 -2.535 -0.275 3.152 0.121
C -1.133 -1.240 -1.848 -1.162 -1.303 -1.885 0.300 -2.078 -3.422 0.124
C -1.759 -0.009 -2.429 -1.747 -0.021 -2.474 2.151 -1.028 -2.562 0.077
H 1.879 0.636 -0.997 1.864 0.583 -0.960 0.126 0.204 0.202 -0.003
H 1.599 2.365 -1.343 1.631 2.378 -1.334 -0.036 1.784 -1.093 0.006
H 0.819 2.810 0.909 0.849 2.790 0.913 0.259 -1.159 -0.059 0.015
H 0.346 2.097 3.067 0.316 2.118 3.137 -0.431 1.121 0.407 0.032
H 0.543 0.392 3.652 0.523 0.363 3.685 -0.072 -0.345 0.381 0.012
H 2.529 -0.754 1.087 2.518 -0.665 1.069 -0.899 0.184 0.180 0.012
H 1.384 -1.242 2.270 1.367 -1.245 2.285 -0.520 -1.525 2.507 0.026
H -0.867 -1.435 1.636 -0.865 -1.428 1.601 -0.672 -0.117 -1.297 0.022
H -2.499 -1.594 -0.111 -2.512 -1.587 -0.138 0.400 0.058 -1.065 0.012
H -1.584 -2.139 -2.403 -1.563 -2.164 -2.424 0.772 1.073 0.369 -0.009
H -0.038 -1.261 -2.068 -0.081 -1.316 -2.021 -0.856 0.011 0.489 0.030
H -1.274 0.830 -2.040 -1.313 0.852 -1.987 0.344 1.532 0.741 0.030
H -2.781 -0.010 -2.306 -2.826 0.016 -2.327 -2.214 0.272 0.368 0.049
H -1.519 -0.039 -3.527 -1.549 0.046 -3.544 -0.461 0.278 0.835 0.012

Sum of the work: 1.126 eV. Energy above the relaxed shape: 1.107 eV

C=CO[C@H](C=C)C(=O)OC:

20
positions, relaxed positions, forces, work
C -0.778 -0.095 2.528 -0.732 -0.224 2.508 9.277 2.258 -5.223 0.120
C -1.508 0.366 1.594 -1.600 0.290 1.636 -6.810 0.177 0.412 0.315
O -1.363 0.876 0.417 -1.335 0.843 0.424 2.477 1.373 -2.317 0.004
C 0.109 0.995 -0.069 0.025 0.870 0.039 -2.860 -5.048 4.687 0.689
C 0.054 1.710 -1.264 0.114 1.654 -1.232 -0.502 -2.046 -2.437 0.003
C 1.085 2.477 -1.482 0.999 2.629 -1.417 0.962 4.421 0.610 0.314
C 0.587 -0.698 -0.217 0.593 -0.530 -0.194 -0.327 8.874 1.108 0.757
O 1.687 -0.781 0.197 1.717 -0.844 0.101 1.970 -3.001 0.241 0.113
O -0.296 -1.321 -0.847 -0.283 -1.324 -0.807 -1.266 -3.733 -0.557 -0.014
C 0.158 -2.719 -1.048 0.204 -2.647 -1.068 0.851 -0.114 -0.896 0.024
H 0.403 -0.101 2.284 0.333 -0.269 2.346 -2.653 -0.138 1.066 0.137
H -1.060 -0.551 3.293 -1.119 -0.620 3.433 -2.663 -3.453 6.432 0.648
H -2.647 0.316 1.862 -2.663 0.317 1.829 1.783 0.197 -0.808 -0.001
H 0.688 1.318 0.860 0.640 1.328 0.816 -0.471 0.083 -1.820 0.052
H -0.568 1.258 -2.124 -0.577 1.360 -2.012 0.640 1.232 1.586 0.149
H 1.685 2.955 -0.640 1.688 2.918 -0.635 -0.614 -1.322 -1.021 0.021
H 0.949 3.184 -2.271 1.060 3.158 -2.357 0.831 -0.106 -1.195 0.099
H 1.023 -2.524 -1.697 1.063 -2.607 -1.733 -0.324 -0.810 -0.217 0.031
H 0.650 -3.136 -0.112 0.492 -3.128 -0.138 -1.454 0.323 -0.950 0.129
H -0.653 -3.296 -1.603 -0.620 -3.172 -1.535 1.150 0.831 1.301 0.115

Sum of the work: 3.705 eV. Energy above the relaxed shape: 3.878 eV